Enthalpies of homolysis of O=CC=NO (computed, gas phase, 298.15 K, ±0.017 eV)

| bond | radicals formed | enthalpy of homolysis (eV) |
| --- | --- | --- |
| N-O | [N]=CC=O + hydroxyl radical, [OH] | 2.788 |
| O-H | [O]N=CC=O + hydrogen atom, [H] | 3.601 |
| C-C | formyl radical, [CH]=O + [CH]=NO | 3.903 |
| C-H | O=[C]C=NO + hydrogen atom, [H] | 4.010 |
| C-H | O=C[C]=NO + hydrogen atom, [H] | 4.645 |